## Computed bonds broken and formed (isolated molecules, 298.15 K, bond dissociation enthalpies in kcal/mol, ±0.5 kcal/mol)

COCC(=O)CN + OO (hydrogen peroxide) -> COCC(=O)CO + NO (hydroxylamine): ΔH -23.1 kcal/mol
  broken: C-N in COCC(=O)CN 79.7, O-O in OO (hydrogen peroxide) 50.1
  formed: C-O in COCC(=O)CO 89.3, N-O in NO (hydroxylamine) 63.6

CC(=O)C=CN + O (water) -> CC(=O)C=CO + N (ammonia): ΔH 3.2 kcal/mol
  broken: C-N in CC(=O)C=CN 111.1, O-H in O (water) 118.6
  formed: C-O in CC(=O)C=CO 119.3, N-H in N (ammonia) 107.2